Bond strengths, computed (gas phase, 298.15 K, some bonds left out, ±2 kJ/mol)

CC(C)(C)c1coc(Br)n1:

bond	radicals formed	bond dissociation enthalpy (kJ/mol)
C-C	[CH3] (methyl radical) + C[C](C)c1coc(Br)n1	323
C-C	C[C](C)C (tert-butyl radical) + Brc1n[c]co1	459
C-Br	CC(C)(C)c1co[c]n1 + [Br] (bromine atom)	351
C-H	[CH2]C(C)(C)c1coc(Br)n1 + [H] (hydrogen atom)	430
C-H	CC(C)(C)c1[c]oc(Br)n1 + [H] (hydrogen atom)	508

CC(=O)OCC=NCS:

bond	radicals formed	bond dissociation enthalpy (kJ/mol)
C-C	[CH3] (methyl radical) + O=[C]OCC=NCS	398
C-O	C[C]=O (acetyl radical) + [O]CC=NCS	417
C-O	CC([O])=O + [CH2]C=NCS	315
C-C	[CH2]OC(C)=O + [CH]=NCS	371
C-N	CC(=O)OCC=[N] + [CH2]S	288
C-S	[CH2]N=CCOC(C)=O + [SH] (sulfanyl radical)	260
C-H	[CH2]C(=O)OCC=NCS + [H] (hydrogen atom)	414
C-H	CC(=O)O[CH]C=NCS + [H] (hydrogen atom)	360
C-H	CC(=O)OC[C]=NCS + [H] (hydrogen atom)	408
C-H	CC(=O)OCC=N[CH]S + [H] (hydrogen atom)	343
S-H	CC(=O)OCC=NC[S] + [H] (hydrogen atom)	366

C=C(C)CNC(=O)C(N)C(C)C:

bond	radicals formed	bond dissociation enthalpy (kJ/mol)
C-C	C=[C]CNC(=O)C(N)C(C)C + [CH3] (methyl radical)	425
C-C	C=[C]C + [CH2]NC(=O)C(N)C(C)C	384
C-N	[CH2]C(=C)C + CC(C)C(N)C([NH])=O	356
C-N	C=C(C)C[NH] + CC(C)C(N)[C]=O	414
C-C	C=C(C)CN[C]=O + CC(C)[CH]N	348
C-N	C=C(C)CNC(=O)[CH]C(C)C + [NH2] (amino radical)	347
C-C	C=C(C)CNC(=O)[CH]N + C[CH]C (isopropyl radical)	320
C-C	C=C(C)CNC(=O)C(N)[CH]C + [CH3] (methyl radical)	372
C-H	[CH]=C(C)CNC(=O)C(N)C(C)C + [H] (hydrogen atom)	469
C-H	[CH2]C(=C)CNC(=O)C(N)C(C)C + [H] (hydrogen atom)	373
C-H	C=C(C)[CH]NC(=O)C(N)C(C)C + [H] (hydrogen atom)	349
N-H	C=C(C)C[N]C(=O)C(N)C(C)C + [H] (hydrogen atom)	457
C-H	C=C(C)CNC(=O)[C](N)C(C)C + [H] (hydrogen atom)	363
N-H	C=C(C)CNC(=O)C([NH])C(C)C + [H] (hydrogen atom)	419
C-H	C=C(C)CNC(=O)C(N)[C](C)C + [H] (hydrogen atom)	403
C-H	[CH2]C(C)C(N)C(=O)NCC(=C)C + [H] (hydrogen atom)	422

COCCC(=O)OCB(O)O:

bond	radicals formed	bond dissociation enthalpy (kJ/mol)
C-O	[CH3] (methyl radical) + [O]CCC(=O)OCB(O)O	361
C-O	C[O] (methoxy radical) + [CH2]CC(=O)OCB(O)O	371
C-C	[CH2]OC + [CH2]C(=O)OCB(O)O	360
C-C	[CH2]COC + O=[C]OCB(O)O	411
C-O	COCC[C]=O + [O]CB(O)O	421
C-O	COCCC([O])=O + [CH2]B(O)O	365
C-B	[CH2]OC(=O)CCOC + O[B]O	441
B-O	COCCC(=O)OC[B]O + [OH] (hydroxyl radical)	642
C-H	[CH2]OCCC(=O)OCB(O)O + [H] (hydrogen atom)	409
C-H	CO[CH]CC(=O)OCB(O)O + [H] (hydrogen atom)	406
C-H	COC[CH]C(=O)OCB(O)O + [H] (hydrogen atom)	412
C-H	COCCC(=O)O[CH]B(O)O + [H] (hydrogen atom)	396
O-H	COCCC(=O)OCB([O])O + [H] (hydrogen atom)	504

C=CC(Cc1ccccc1)OC=CNC(C)=O:

bond	radicals formed	bond dissociation enthalpy (kJ/mol)
C-C	[CH]=C (vinyl radical) + CC(=O)NC=CO[CH]Cc1ccccc1	410
C-C	C=C[CH]OC=CNC(C)=O + [CH2]c1ccccc1 (benzyl radical)	259
C-C	[CH2]C(C=C)OC=CNC(C)=O + [c]1ccccc1 (phenyl radical)	442
C-O	C=C[CH]Cc1ccccc1 + CC(=O)NC=C[O]	173
C-O	C=CC([O])Cc1ccccc1 + [CH]=CNC(C)=O	429
C-N	[CH]=COC(C=C)Cc1ccccc1 + CC([NH])=O	468
C-N	C=CC(Cc1ccccc1)OC=C[NH] + C[C]=O (acetyl radical)	334
C-C	C=CC(Cc1ccccc1)OC=CN[C]=O + [CH3] (methyl radical)	375
C-H	[CH]=CC(Cc1ccccc1)OC=CNC(C)=O + [H] (hydrogen atom)	463
C-H	C=[C]C(Cc1ccccc1)OC=CNC(C)=O + [H] (hydrogen atom)	456
C-H	C=C[C](Cc1ccccc1)OC=CNC(C)=O + [H] (hydrogen atom)	338
C-H	C=CC(Cc1[c]cccc1)OC=CNC(C)=O + [H] (hydrogen atom)	469
C-H	C=CC(Cc1c[c]ccc1)OC=CNC(C)=O + [H] (hydrogen atom)	471
C-H	C=CC(Cc1cc[c]cc1)OC=CNC(C)=O + [H] (hydrogen atom)	472
C-H	C=CC(Cc1ccccc1)O[C]=CNC(C)=O + [H] (hydrogen atom)	456
C-H	C=CC(Cc1ccccc1)OC=[C]NC(C)=O + [H] (hydrogen atom)	461
N-H	C=CC(Cc1ccccc1)OC=C[N]C(C)=O + [H] (hydrogen atom)	382
C-H	[CH2]C(=O)NC=COC(C=C)Cc1ccccc1 + [H] (hydrogen atom)	414

NCC1CCCCC1N:

bond	radicals formed	bond dissociation enthalpy (kJ/mol)
C-N	[NH2] (amino radical) + [CH2]C1CCCCC1N	358
C-C	[CH2]N + NC1[CH]CCCC1	344
C-N	NCC1[CH]CCCC1 + [NH2] (amino radical)	363
N-H	[NH]CC1CCCCC1N + [H] (hydrogen atom)	416
C-H	N[CH]C1CCCCC1N + [H] (hydrogen atom)	388
C-H	NC[C]1CCCCC1N + [H] (hydrogen atom)	410
C-H	NCC1[CH]CCCC1N + [H] (hydrogen atom)	413
C-H	NCC1C[CH]CCC1N + [H] (hydrogen atom)	415
C-H	NCC1CC[CH]CC1N + [H] (hydrogen atom)	415
C-H	NCC1CCC[CH]C1N + [H] (hydrogen atom)	417
C-H	NCC1CCCC[C]1N + [H] (hydrogen atom)	376
N-H	[NH]C1CCCCC1CN + [H] (hydrogen atom)	419

N#CCPCCl:

bond	radicals formed	bond dissociation enthalpy (kJ/mol)
C-C	[C]#N + [CH2]PCCl	488
C-P	[CH2]C#N + [PH]CCl	279
C-P	N#CC[PH] + [CH2]Cl	297
C-Cl	[CH2]PCC#N + [Cl] (chlorine atom)	332
C-H	N#C[CH]PCCl + [H] (hydrogen atom)	384
P-H	N#CC[P]CCl + [H] (hydrogen atom)	340
C-H	N#CCP[CH]Cl + [H] (hydrogen atom)	397

CC(=O)C1CCC(N)CC1C(F)(F)F:

bond	radicals formed	bond dissociation enthalpy (kJ/mol)
C-C	[CH3] (methyl radical) + NC1CCC([C]=O)C(C(F)(F)F)C1	358
C-C	C[C]=O (acetyl radical) + NC1CC[CH]C(C(F)(F)F)C1	343
C-N	CC(=O)C1CC[CH]CC1C(F)(F)F + [NH2] (amino radical)	365
C-C	CC(=O)C1[CH]CC(N)CC1 + F[C](F)F	418
C-F	CC(=O)C1CCC(N)CC1[C](F)F + [F] (fluorine atom)	534
C-H	[CH2]C(=O)C1CCC(N)CC1C(F)(F)F + [H] (hydrogen atom)	403
C-H	CC(=O)[C]1CCC(N)CC1C(F)(F)F + [H] (hydrogen atom)	384
C-H	CC(=O)C1[CH]CC(N)CC1C(F)(F)F + [H] (hydrogen atom)	419
C-H	CC(=O)C1C[CH]C(N)CC1C(F)(F)F + [H] (hydrogen atom)	420
C-H	CC(=O)C1CC[C](N)CC1C(F)(F)F + [H] (hydrogen atom)	383
N-H	CC(=O)C1CCC([NH])CC1C(F)(F)F + [H] (hydrogen atom)	424
C-H	CC(=O)C1CCC(N)[CH]C1C(F)(F)F + [H] (hydrogen atom)	420
C-H	CC(=O)C1CCC(N)C[C]1C(F)(F)F + [H] (hydrogen atom)	416